Calculated vibrations of Cc1ccc(-c2cc(C)on2)cc1, C11H11NO (gas phase, harmonic)

Harmonic vibrations (cm^-1): 10, 21, 67, 111, 115, 166, 265, 279, 307, 354, 376, 409, 471, 514, 593, 632, 648, 696, 698, 730, 798, 812, 839, 857, 937, 966, 968, 994, 1008, 1016, 1033, 1041, 1064, 1070, 1086, 1135, 1202, 1205, 1245, 1307, 1315, 1340, 1416, 1418, 1422, 1463, 1487, 1495, 1497, 1502, 1512, 1575, 1620, 1660, 1668, 3039, 3056, 3106, 3126, 3128, 3153, 3173, 3175, 3194, 3208, 3278
Zero-point energy: 509 kJ/mol
Entropy at 298.15 K (vibrations below 60 cm^-1 counted as 60): 451.3 J/(mol K)
Rotational constants (GHz): 3.161, 0.367, 0.330